Computed geometry of O=Cc1ccc(Cl)o1, C5H3ClO2 (gas phase, Å, at the energy minimum)

11
O=Cc1ccc(Cl)o1
H 1.031 -1.734 -1.751
H -1.028 1.870 1.717
C 0.072 -1.047 0.170
Cl 1.092 1.212 -2.825
C 0.591 0.373 -1.445
C -0.273 0.219 0.538
O -1.217 0.101 2.682
C -0.886 0.778 1.734
C 0.639 -0.950 -1.130
O 0.047 1.106 -0.459
H -0.069 -1.928 0.770

Rotational constants (GHz): 6.048, 0.924, 0.802